Geometry (calculated, gas phase, Å, at the energy minimum)

27
C7H13BN3O2P
H -2.13 -2.55 2.47
C -3.23 -1.05 0.07
O 3.07 -0.85 -0.16
N 0.67 -0.23 -0.20
O 1.39 -2.49 -0.03
H 2.72 3.78 0.61
H -1.51 -3.18 0.92
C 1.96 3.22 0.07
N 1.20 3.92 -0.77
H -0.41 -2.45 2.10
H -0.59 -1.57 -0.95
H -4.01 -1.26 0.79
C 1.81 1.86 0.31
N -0.65 -0.70 -0.45
H -3.14 -1.90 -0.61
C -1.40 -2.39 1.67
H 2.16 -3.05 -0.04
C 0.00 1.88 -1.24
H 3.24 0.08 -0.33
H -0.80 1.39 -1.77
H 2.42 1.38 1.06
C 0.83 1.15 -0.39
H -0.39 3.81 -2.07
B 1.74 -1.17 -0.11
P -1.66 -0.72 0.96
H -3.51 -0.17 -0.50
C 0.24 3.24 -1.40

Structure: CP(C)NN(B(O)O)c1ccncc1

15
C5H8O2
H 0.48 1.50 0.95
H 1.96 0.51 0.99
C -0.83 -0.75 0.46
H 0.96 -0.97 -0.78
C 0.32 -0.17 -0.41
H -0.43 -0.15 2.60
C -0.09 0.72 -1.53
O -0.33 1.89 -1.45
O -0.23 0.04 -2.69
H -1.16 -1.77 0.24
H -0.55 0.68 -3.34
C 0.06 -0.52 1.70
C 0.88 0.49 0.87
H 0.64 -1.40 1.94
H -1.69 -0.08 0.45

Structure: O=C(O)C1CCC1

34
C15H16N2O
C 2.98 1.29 0.91
C 0.74 1.06 1.77
H 2.65 -1.57 2.69
C 2.38 -0.63 2.22
C -0.73 -0.47 -1.32
H 0.46 -1.50 3.92
C 1.68 1.78 1.04
H -1.30 -2.65 2.63
C -2.02 -0.07 -1.68
H 1.02 0.99 -3.81
H -2.86 -0.37 -1.07
H 1.40 2.71 0.58
C -2.20 0.72 -2.81
C 0.37 -0.09 -2.09
C 3.33 0.09 1.51
N -0.48 -1.26 -0.18
H 3.72 1.85 0.35
C 1.07 -0.16 2.36
C -1.25 -1.38 0.94
H -4.17 1.07 -2.45
H 4.34 -0.29 1.41
C -0.56 -2.06 2.10
H -0.27 1.43 1.85
H 0.24 -2.72 1.75
H -3.55 1.90 -3.76
H -0.79 -0.36 3.40
C 0.03 -0.99 3.05
O -2.39 -0.95 1.04
H 1.36 -0.39 -1.79
C -1.11 1.10 -3.59
H 0.48 -1.54 -0.07
H -1.25 1.70 -4.47
N -3.50 1.07 -3.20
C 0.17 0.69 -3.22

Structure: Nc1cccc(NC(=O)CCc2ccccc2)c1

43
C14H20N4O4S
C -0.88 1.74 -2.75
H -2.20 -1.05 -1.79
C 1.26 -2.70 2.79
C -1.44 3.39 1.16
H -0.83 3.29 2.06
H -0.14 -1.26 3.46
N -1.66 2.09 0.55
H -2.40 3.79 1.46
S -2.59 1.24 -2.44
H 1.56 1.09 0.14
C -0.94 0.07 -0.46
O 1.57 -3.16 1.73
H 1.00 2.59 0.86
H 3.54 -2.21 -2.46
N 1.78 -3.66 -1.60
O 0.18 -0.51 -1.17
C 2.71 -1.56 -2.13
C 0.62 0.84 2.03
C -0.52 1.51 -0.18
H 1.54 -0.85 3.78
H -3.07 -0.13 -0.58
H -0.96 4.13 0.51
C -2.23 -0.10 -1.27
N 0.85 -4.48 -1.10
H 1.35 1.25 2.74
H 1.26 -3.31 3.71
O 0.91 -0.54 1.83
C -0.18 2.26 -1.50
H -1.05 -0.46 0.48
H -0.93 2.51 -3.52
H 0.90 2.21 -1.67
H -2.43 2.17 -0.11
C 0.73 1.54 0.70
H -0.96 -4.59 -0.17
C 0.37 -1.81 -1.08
H -0.44 3.31 -1.36
C -0.23 -3.91 -0.59
C 0.86 -1.26 3.02
H -0.38 0.95 2.46
O 2.76 -0.36 -2.21
C 1.58 -2.35 -1.59
N -0.54 -2.61 -0.56
H -0.34 0.89 -3.17

Structure: CN[C@]1(CCOCC=O)CCSC[C@H]1Oc1ncnnc1C=O

20
C5H10N2O3
H 0.13 -3.73 -1.24
H 0.41 1.28 1.78
H -0.94 3.18 1.14
H -1.61 1.50 -0.24
H 1.60 -1.76 -0.80
C 0.06 -0.48 0.11
H -1.02 -0.59 0.27
H -1.30 -2.82 -0.53
O 1.12 -1.67 1.88
C 0.72 -0.60 1.49
H 0.62 3.15 0.63
H -0.57 2.48 -1.28
O 0.78 0.49 2.25
O -0.16 -1.75 -1.98
N 0.35 0.76 -0.61
C -0.58 1.85 -0.39
C -0.32 -2.78 -0.99
N -0.19 2.58 0.82
H 0.37 0.54 -1.59
C 0.53 -1.63 -0.73

Structure: NCN[C@H](C(=O)O)[C@H]1CO1